# Heats of reaction (calculated, isolated molecules, 298.15 K, machine-learned potential, ±3 kJ/mol)

| reaction | type | ΔH (kJ/mol) |
| --- | --- | --- |
| NN1CC(CO)CC1=O -> C=C1CC(=O)N(N)C1 + O | loss of water | 36 |
| NN1CC(CO)CC1=O + C -> CC1CC(=O)N(N)C1 + CO | exchange of groups with methane | 23 |
| NN1CC(CO)CC1=O -> NN1CC(C=O)CC1=O + [H][H] | loss of hydrogen from the alcohol | 76 |
| NN1CC(CO)CC1=O + ClCl -> NN1CC(C(O)Cl)CC1=O + Cl | chlorination of a saturated carbon | -143 |
| NN1CC(CO)CC1=O + ClCl -> NN1CC(Cl)(CO)CC1=O + Cl | chlorination of a saturated carbon | -133 |
| CC(CN)S(C)(=O)=O + ClCl -> CC(C(N)Cl)S(C)(=O)=O + Cl | chlorination of a saturated carbon | -142 |
| CC(CN)S(C)(=O)=O + C -> CCN + CCS(C)(=O)=O | exchange of groups with methane | 21 |
| CC(CN)S(C)(=O)=O + ClCl -> CC(Cl)(CN)S(C)(=O)=O + Cl | chlorination of a saturated carbon | -120 |